Conformers, computed (isolated molecules, atoms numbered as in the SMILES, hydrogens last, ±0.1 kcal/mol):

COC(=O)[C@H](N)C1CC1

conformer	shape	relative energy (kcal/mol)
1	C1-O2-C3-O4 1°; O2-C3-C5-N6 -166°; C3-C5-N6-H14 84°; C3-C5-C7-C8 160°	0.00
2	C1-O2-C3-O4 2°; O2-C3-C5-N6 -146°; C3-C5-N6-H14 -43°; C3-C5-C7-C8 -86°	0.23
3	C1-O2-C3-O4 2°; O2-C3-C5-N6 -148°; C3-C5-N6-H14 61°; C3-C5-C7-C8 -152°	0.55
4	C1-O2-C3-O4 1°; O2-C3-C5-N6 46°; C3-C5-N6-H14 -59°; C3-C5-C7-C8 -80°	1.33
5	C1-O2-C3-O4 1°; O2-C3-C5-N6 -140°; C3-C5-N6-H14 -169°; C3-C5-C7-C8 47°	1.63

CN(/C=C\C(F)(F)F)CCCl

conformer	shape	relative energy (kcal/mol)
1	C1-N2-C3-C4 2°; C3-C4-C5-F6 47°; C1-N2-C9-C10 -76°; N2-C9-C10-Cl11 180°	0.00
2	C1-N2-C3-C4 -3°; C3-C4-C5-F6 -71°; C1-N2-C9-C10 -66°; N2-C9-C10-Cl11 -62°	0.01
3	C1-N2-C3-C4 -176°; C3-C4-C5-F6 -178°; C1-N2-C9-C10 84°; N2-C9-C10-Cl11 -73°	0.60
4	C1-N2-C3-C4 7°; C3-C4-C5-F6 164°; C1-N2-C9-C10 -93°; N2-C9-C10-Cl11 66°	0.64
5	C1-N2-C3-C4 -3°; C3-C4-C5-F6 -51°; C1-N2-C9-C10 -85°; N2-C9-C10-Cl11 178°	0.67

COCCC([SiH3])(OC)OC

conformer	shape	relative energy (kcal/mol)
1	C1-O2-C3-C4 -169°; O2-C3-C4-C5 74°; C3-C4-C5-Si6 -55°; C4-C5-O7-C8 57°; C4-C5-O9-C10 -178°	0.00
2	C1-O2-C3-C4 -180°; O2-C3-C4-C5 180°; C3-C4-C5-Si6 58°; C4-C5-O7-C8 177°; C4-C5-O9-C10 54°	0.63
3	C1-O2-C3-C4 77°; O2-C3-C4-C5 177°; C3-C4-C5-Si6 60°; C4-C5-O7-C8 54°; C4-C5-O9-C10 177°	1.93
4	C1-O2-C3-C4 -178°; O2-C3-C4-C5 84°; C3-C4-C5-Si6 66°; C4-C5-O7-C8 -61°; C4-C5-O9-C10 -177°	2.03
5	C1-O2-C3-C4 -178°; O2-C3-C4-C5 -176°; C3-C4-C5-Si6 -153°; C4-C5-O7-C8 -56°; C4-C5-O9-C10 -174°	2.60

CN(CCO)C(=O)CC(C)(C)C

conformer	shape	relative energy (kcal/mol)
1	C1-N2-C3-C4 -84°; N2-C3-C4-O5 -55°; C3-C4-O5-H20 -23°; C1-N2-C6-O7 170°; N2-C6-C8-C9 103°; hydrogen bond O5-H···O7 1.98 Å	0.00
2	C1-N2-C3-C4 -93°; N2-C3-C4-O5 -66°; C3-C4-O5-H20 -2°; C1-N2-C6-O7 175°; N2-C6-C8-C9 -173°; hydrogen bond O5-H···O7 1.92 Å	0.81
3	C1-N2-C3-C4 -88°; N2-C3-C4-O5 64°; C3-C4-O5-H20 -174°; C1-N2-C6-O7 171°; N2-C6-C8-C9 180°	2.01
4	C1-N2-C3-C4 72°; N2-C3-C4-O5 61°; C3-C4-O5-H20 -64°; C1-N2-C6-O7 0°; N2-C6-C8-C9 179°	2.34
5	C1-N2-C3-C4 -108°; N2-C3-C4-O5 59°; C3-C4-O5-H20 -73°; C1-N2-C6-O7 -173°; N2-C6-C8-C9 -180°	2.40

COC[P@](C)c1ccccc1S(N)(=O)=O

conformer	shape	relative energy (kcal/mol)
1	C1-O2-C3-P4 -176°; O2-C3-P4-C5 37°; C3-P4-C6-C7 18°; C10-C11-S12-N13 -115°; C11-S12-N13-H28 67°	0.00
2	C1-O2-C3-P4 -177°; O2-C3-P4-C5 36°; C3-P4-C6-C7 20°; C10-C11-S12-N13 -113°; C11-S12-N13-H28 -93°	1.14
3	C1-O2-C3-P4 -165°; O2-C3-P4-C5 68°; C3-P4-C6-C7 125°; C10-C11-S12-N13 -96°; C11-S12-N13-H28 79°; hydrogen bond N13-H···O2 1.96 Å	1.93
4	C1-O2-C3-P4 179°; O2-C3-P4-C5 -81°; C3-P4-C6-C7 19°; C10-C11-S12-N13 -114°; C11-S12-N13-H28 -92°	2.72
5	C1-O2-C3-P4 74°; O2-C3-P4-C5 174°; C3-P4-C6-C7 61°; C10-C11-S12-N13 119°; C11-S12-N13-H28 98°	3.56

C=CNCc1cccc(F)c1

conformer	shape	relative energy (kcal/mol)
1	C1-C2-N3-C4 -14°; C2-N3-C4-C5 79°; N3-C4-C5-C6 23°	0.00
2	C1-C2-N3-C4 13°; C2-N3-C4-C5 176°; N3-C4-C5-C6 66°	0.03
3	C1-C2-N3-C4 7°; C2-N3-C4-C5 68°; N3-C4-C5-C6 -165°	0.47
4	C1-C2-N3-C4 -144°; C2-N3-C4-C5 -171°; N3-C4-C5-C6 49°	1.54
5	C1-C2-N3-C4 -17°; C2-N3-C4-C5 -87°; N3-C4-C5-C6 74°	1.75